**Enthalpies of isomers, computed (gas phase, 298.15 K)**

C5H6ClF3O2 (±0.5 kcal/mol):

isomer: enthalpy above the lowest of these (kcal/mol)
- FC(F)(F)O/C=C\OCCCl: 35.6
- O=C[C@H](Cl)CCOC(F)(F)F: 13.7
- O=C(CCCl)COC(F)(F)F: 10.9
- O=C(CCCl)OCC(F)(F)F: 0.0

C9H17N5O4S2 (±0.9 kcal/mol):

- CN(Cc1nnno1)[C@H]1CS[C@@H](S(C)(=O)=O)N[C@@H]1CO: 71.1
- NS(=O)(=O)C1(NS(=O)(=O)c2nc[nH]n2)CCCCCC1: 12.0
- CCO[C@H](NCN)Sc1cn(C(N)=O)cc1S(N)(=O)=O: 0.0

C18H30N2OS (±0.3 kcal/mol):

- C#CN1C[C@H]2SCC[C@@H]2[C@]1(C)O[C@H](C)CNC1CCCCC1: 6.6
- C#CN1C[C@H]2SCC[C@H]2[C@@]1(C)O[C@H](C)CNC1CCCCC1: 3.1
- C#CN1C[C@H]2SCC[C@H]2[C@]1(C)O[C@H](C)CNC1CCCCC1: 1.7
- C#CN1C[C@H]2SCC[C@H]2[C@]1(C)O[C@@H](C)CNC1CCCCC1: 0.0

C7H6ClNO (±0.2 kcal/mol):

- O/C(Cl)=C/c1ccncc1: 1.8
- O/C(Cl)=C\c1ccncc1: 0.0

C12H14ClN (±0.2 kcal/mol):

- C=C[C@H](Cl)N/C=C/c1ccc(C)cc1: 0.1
- C=C[C@H](Cl)N/C=C\c1ccc(C)cc1: 0.0

C5H9F2NO (±0.19 kcal/mol):

- O[C@H]1CC[C@H](C(F)F)N1: 1.0
- O[C@H]1CC[C@@H](C(F)F)N1: 0.0